Enthalpies of isomers of C8H11NO5, computed (gas phase, 298.15 K, machine-learned potential, ±3 kJ/mol)

isomer: relative enthalpy (kJ/mol)
COC(=O)CC(=O)C(=O)CNC(C)=O: 144.8
C=C[C@@H](OC(=O)CNC(C)=O)C(=O)O: 116.5
COC(=O)N1CC[C@@H](C(=O)O)CC1=O: 57.9
COC(=O)[C@@H]1C[C@@H]([N+](=O)[O-])CCC1=O: 387.2
CC(=O)NCC(=O)C(=O)COC(C)=O: 131.9
CC(=O)O[C@@H]1CC(=O)N(OC(C)=O)C1: 213.6
CC(=O)O[C@@H]1CCN(C(=O)O)C(=O)C1: 0.0
CC(=O)O[C@@H]1CCC(=O)[C@@H]([N+](=O)[O-])C1: 376.0
C=C[C@@H](OC(=O)COC(C)=O)C(N)=O: 123.9
CC(=O)NC(=O)CCC(=O)CC(=O)O: 33.5
COC(=O)[C@@H]1CCN(C(=O)O)C(=O)C1: 21.8
CC(=O)[C@@]1([N+](=O)[O-])C[C@@H](O)C[C@H]1C=O: 453.6